Tautomers, calculated (isolated molecules, 298.15 K, from a machine-learned potential, ±0.02 eV):

tautomer A              tautomer B              ΔH (A to B) (eV)  ΔG (A to B) (eV)
CC(C)(C)C(O)C(=O)OCC=O  CC(C)(C)C(O)C(=O)OC=CO  0.316             0.304
CC(C)(C)C(O)C(=O)OCC=O  CC(C)(C)C(O)=C(O)OC=CO  1.552             1.522
CC(C)(C)C(O)C(=O)OCC=O  CC(C)(C)C(=O)C(O)OCC=O  0.649             0.596
CC(C)(C)C(O)C(=O)OCC=O  CC(C)(C)C(O)=C(O)OCC=O  1.274             1.250